Vibrations of COC(Cc1ccccc1)(CP(C)C)OC, C13H21O2P, computed (gas phase, harmonic)

Vibrational wavenumbers, cm⁻¹: 27, 44, 60, 79, 98, 102, 116, 140, 175, 187, 198, 203, 218, 220, 240, 270, 285, 311, 329, 357, 398, 409, 414, 479, 552, 588, 629, 653, 689, 712, 721, 730, 763, 798, 809, 833, 843, 863, 878, 898, 927, 943, 969, 991, 1005, 1013, 1020, 1039, 1052, 1097, 1104, 1134, 1171, 1177, 1182, 1185, 1201, 1208, 1216, 1229, 1239, 1282, 1312, 1313, 1328, 1341, 1359, 1370, 1451, 1465, 1467, 1470, 1475, 1476, 1479, 1484, 1489, 1506, 1510, 1520, 1525, 1533, 1631, 1653, 3020, 3023, 3026, 3028, 3046, 3060, 3096, 3098, 3107, 3108, 3109, 3116, 3123, 3136, 3140, 3143, 3172, 3180, 3189, 3199, 3206
Zero-point energy: 8.628 eV
Entropy at 298.15 K (vibrations below 60 cm^-1 counted as 60): 571.5 J/(mol K)
Rotational constants (GHz): 0.595, 0.382, 0.281